Computed bond strengths (gas phase, 298.15 K, ±0.5 kcal/mol)

c1cc2c(s1)CCO2:

| bond | radicals formed | bond dissociation enthalpy (kcal/mol) |
| --- | --- | --- |
| C-H | [c]1cc2c(s1)CCO2 + [H] | 117.0 |
| C-H | [c]1csc2c1OCC2 + [H] | 116.9 |
| C-H | [CH]1COc2ccsc21 + [H] | 82.2 |
| C-H | [CH]1Cc2sccc2O1 + [H] | 94.4 |

c1cc2c(s1)CNCC2:

| bond | radicals formed | bond dissociation enthalpy (kcal/mol) |
| --- | --- | --- |
| C-H | [c]1cc2c(s1)CNCC2 + [H] | 117.4 |
| C-H | [c]1csc2c1CCNC2 + [H] | 115.0 |
| C-H | [CH]1NCCc2ccsc21 + [H] | 78.3 |
| N-H | c1cc2c(s1)C[N]CC2 + [H] | 95.5 |
| C-H | [CH]1Cc2ccsc2CN1 + [H] | 93.0 |
| C-H | [CH]1CNCc2sccc21 + [H] | 87.7 |

c1cc2c(s1)NCN2:

| bond | radicals formed | bond dissociation enthalpy (kcal/mol) |
| --- | --- | --- |
| C-H | [c]1cc2c(s1)NCN2 + [H] | 114.3 |
| C-H | [c]1csc2c1NCN2 + [H] | 115.6 |
| N-H | c1cc2c(s1)[N]CN2 + [H] | 66.1 |
| C-H | [CH]1Nc2ccsc2N1 + [H] | 85.0 |
| N-H | c1cc2c(s1)NC[N]2 + [H] | 71.4 |

c1cc2c(s1)SCC2:

| bond | radicals formed | bond dissociation enthalpy (kcal/mol) |
| --- | --- | --- |
| C-H | [c]1cc2c(s1)SCC2 + [H] | 117.4 |
| C-H | [c]1csc2c1CCS2 + [H] | 115.0 |
| C-H | [CH]1Cc2ccsc2S1 + [H] | 90.8 |
| C-H | [CH]1CSc2sccc21 + [H] | 85.2 |

c1cc2ccoc2cn1:

| bond | radicals formed | bond dissociation enthalpy (kcal/mol) |
| --- | --- | --- |
| C-H | [c]1cc2ccoc2cn1 + [H] | 108.4 |
| C-H | [c]1cncc2occc12 + [H] | 113.7 |
| C-H | [c]1coc2cnccc12 + [H] | 120.5 |
| C-H | [c]1cc2ccncc2o1 + [H] | 119.5 |
| C-H | [c]1nccc2ccoc12 + [H] | 107.5 |

c1cc2ccoc2nn1:

| bond | radicals formed | bond dissociation enthalpy (kcal/mol) |
| --- | --- | --- |
| C-H | [c]1cc2ccoc2nn1 + [H] | 109.9 |
| C-H | [c]1cnnc2occc12 + [H] | 112.0 |
| C-H | [c]1coc2nnccc12 + [H] | 120.1 |
| C-H | [c]1cc2ccnnc2o1 + [H] | 119.6 |

c1cc2ccsc2cn1:

| bond | radicals formed | bond dissociation enthalpy (kcal/mol) |
| --- | --- | --- |
| C-H | [c]1cc2ccsc2cn1 + [H] | 108.5 |
| C-H | [c]1cncc2sccc12 + [H] | 113.4 |
| C-H | [c]1csc2cnccc12 + [H] | 116.2 |
| C-H | [c]1cc2ccncc2s1 + [H] | 117.0 |
| C-H | [c]1nccc2ccsc12 + [H] | 106.7 |

c1cc2ccsc2nn1:

| bond | radicals formed | bond dissociation enthalpy (kcal/mol) |
| --- | --- | --- |
| C-H | [c]1cc2ccsc2nn1 + [H] | 110.1 |
| C-H | [c]1cnnc2sccc12 + [H] | 111.4 |
| C-H | [c]1csc2nnccc12 + [H] | 115.8 |
| C-H | [c]1cc2ccnnc2s1 + [H] | 116.8 |